Computed bonds broken and formed (isolated molecules, 298.15 K, bond dissociation enthalpies in kJ/mol, machine-learned potential, ±2 kJ/mol):

O=CC=CC(F)(F)F + chloromethane, CCl → acetaldehyde, CC=O + FC(F)(F)C=CCl
Broken: C-C in O=CC=CC(F)(F)F 402.3, C-Cl in chloromethane, CCl 349.7
Formed: C-C in acetaldehyde, CC=O 353.0, C-Cl in FC(F)(F)C=CCl 397.6
ΔH = 752.0 - 750.6 = 1.4 kJ/mol

O=CC=CC(F)F + hydrogen fluoride, F → O=CF + C=CC(F)F
Broken: C-C in O=CC=CC(F)F 401.4, F-H in hydrogen fluoride, F 570.3
Formed: C-F in O=CF 504.0, C-H in C=CC(F)F 467.8
ΔH = 971.7 - 971.8 = -0.1 kJ/mol